# Tautomeric equilibria, computed (isolated molecules, 298.15 K, machine-learned potential, ±0.02 eV)

tautomer A,tautomer B,ΔH (A to B) (eV),ΔG (A to B) (eV)
FCN=C1C=CCC(S)=C1,FCNc1cccc(S)c1,-1.078,-1.048
FCN=C1C=C(S)C=CC1,FCNc1cccc(S)c1,-1.134,-1.139
FCN=C1C=CC=C(S)C1,FCNc1cccc(S)c1,-1.132,-1.134
FCN=C1C=CCC(=S)C1,FCNc1cccc(S)c1,-1.316,-1.322
N#CCNc1cccc(C(=N)O)c1,N#CCNc1cccc(C(N)=O)c1,-0.512,-0.518
N#Cc1cccc(NC=[N+]([O-])O)c1,N#Cc1cccc(NC[N+](=O)[O-])c1,-0.446,-0.414
NC(O)C=Nc1cccc(Br)c1,NC(=O)CNc1cccc(Br)c1,-0.950,-0.941
N=C(O)CNc1cccc(Br)c1,NC(=O)CNc1cccc(Br)c1,-0.527,-0.534
NC(O)=CNc1cccc(Br)c1,NC(=O)CNc1cccc(Br)c1,-0.882,-0.879
N=C(O)CNc1cccc(C(=N)O)c1,NC(=O)CNc1cccc(C(N)=O)c1,-1.084,-1.102
N=C(O)c1cccc(NC=C(N)O)c1,NC(=O)CNc1cccc(C(N)=O)c1,-1.506,-1.518
NC(=O)c1cccc(N=CC(N)O)c1,NC(=O)CNc1cccc(C(N)=O)c1,-0.964,-0.959
N=C(O)CNc1cccc(C(N)=O)c1,NC(=O)CNc1cccc(C(N)=O)c1,-0.534,-0.544
NC(O)C=Nc1cccc(Cc2ccccc2)c1,NC(=O)CNc1cccc(Cc2ccccc2)c1,-0.989,-0.967
NC(O)=CNc1cccc(Cc2ccccc2)c1,NC(=O)CNc1cccc(Cc2ccccc2)c1,-1.004,-0.982
N=C(O)CNc1cccc(Cc2ccccc2)c1,NC(=O)CNc1cccc(Cc2ccccc2)c1,-0.569,-0.559